Calculated geometry and vibrations of Clc1ccc(-c2cc(Cl)[nH]n2)cc1, C9H6Cl2N2 (gas phase, Å, at the energy minimum)

Harmonic vibrations (cm^-1): 7, 55, 91, 144, 229, 257, 266, 326, 372, 411, 448, 490, 491, 521, 575, 641, 657, 700, 731, 753, 800, 837, 855, 959, 964, 990, 1008, 1034, 1062, 1120, 1123, 1166, 1198, 1207, 1283, 1304, 1326, 1395, 1438, 1474, 1488, 1545, 1575, 1622, 1652, 3192, 3204, 3214, 3217, 3283, 3677
Zero-point energy: 3.619 eV
Entropy at 298.15 K (vibrations below 60 cm^-1 counted as 60): 436.4 J/(mol K)
Rotational constants (GHz): 2.936, 0.216, 0.201

19
Clc1ccc(-c2cc(Cl)[nH]n2)cc1
H 0.468 -0.526 -3.628
H 1.321 -2.832 2.742
Cl 0.307 -1.086 4.844
C -0.880 1.881 -1.658
N 0.833 -1.734 1.091
C 0.383 -0.593 -1.481
C 0.347 -1.001 3.145
C 0.158 -0.023 -2.724
C 0.226 -0.549 0.999
C -0.018 0.061 -0.313
H -0.968 1.823 0.473
H -1.369 2.840 -1.739
H -0.593 0.880 2.542
Cl -0.754 1.928 -4.354
C -0.473 1.213 -2.803
C -0.650 1.299 -0.418
N 0.894 -1.988 2.408
C -0.105 -0.040 2.278
H 0.873 -1.552 -1.404